Isomers of C4H9NO2, calculated (gas phase, 298.15 K, ±1.4 kJ/mol)

isomer,enthalpy above the lowest of these (kJ/mol)
NCCCC(=O)O,0
CCNCC(=O)O,25
CO/C(C)=N/CO,116
COCC/N=C/O,140
COC/C(C)=N/O,252
CC[C@H](C)[N+](=O)[O-],278
C[C@H](CCO)N=O,281
NC/C=C\COO,384